# Conformers (calculated, gas phase, atoms numbered as in the SMILES, hydrogens last, from a machine-learned potential, ±0.1 kcal/mol)

## NCNc1cccc(C2CC2)c1

{"conformer": "1", "shape": "H13-N1-C2-N3 -57°; N1-C2-N3-C4 61°; C2-N3-C4-C5 23°; C7-C8-C9-C10 143°", "relative_energy_kcal_per_mol": 0.00}
{"conformer": "2", "shape": "H13-N1-C2-N3 56°; N1-C2-N3-C4 85°; C2-N3-C4-C5 169°; C7-C8-C9-C10 145°", "relative_energy_kcal_per_mol": 0.71}
{"conformer": "3", "shape": "H13-N1-C2-N3 -57°; N1-C2-N3-C4 61°; C2-N3-C4-C5 -158°; C7-C8-C9-C10 -126°", "relative_energy_kcal_per_mol": 0.88}
{"conformer": "4", "shape": "H13-N1-C2-N3 61°; N1-C2-N3-C4 61°; C2-N3-C4-C5 -158°; C7-C8-C9-C10 55°", "relative_energy_kcal_per_mol": 0.88}
{"conformer": "5", "shape": "H13-N1-C2-N3 -57°; N1-C2-N3-C4 61°; C2-N3-C4-C5 23°; C7-C8-C9-C10 56°", "relative_energy_kcal_per_mol": 0.91}

## CC(=O)OCC[C@@H](Br)[S@@](C)=O

{"conformer": "1", "shape": "C1-C2-O4-C5 -178°; C2-O4-C5-C6 83°; O4-C5-C6-C7 62°; C5-C6-C7-Br8 76°; C6-C7-S9-C10 -54°", "relative_energy_kcal_per_mol": 0.00}
{"conformer": "2", "shape": "C1-C2-O4-C5 179°; C2-O4-C5-C6 179°; O4-C5-C6-C7 59°; C5-C6-C7-Br8 70°; C6-C7-S9-C10 -57°", "relative_energy_kcal_per_mol": 0.17}
{"conformer": "3", "shape": "C1-C2-O4-C5 177°; C2-O4-C5-C6 95°; O4-C5-C6-C7 -74°; C5-C6-C7-Br8 170°; C6-C7-S9-C10 172°", "relative_energy_kcal_per_mol": 0.84}
{"conformer": "4", "shape": "C1-C2-O4-C5 179°; C2-O4-C5-C6 83°; O4-C5-C6-C7 56°; C5-C6-C7-Br8 63°; C6-C7-S9-C10 -178°", "relative_energy_kcal_per_mol": 0.85}
{"conformer": "5", "shape": "C1-C2-O4-C5 179°; C2-O4-C5-C6 -84°; O4-C5-C6-C7 -179°; C5-C6-C7-Br8 69°; C6-C7-S9-C10 -56°", "relative_energy_kcal_per_mol": 1.40}

## CC(=O)OCC[C@@H](Br)[S@](C)=O

{"conformer": "1", "shape": "C1-C2-O4-C5 175°; C2-O4-C5-C6 -78°; O4-C5-C6-C7 -66°; C5-C6-C7-Br8 -60°; C6-C7-S9-C10 160°", "relative_energy_kcal_per_mol": 0.00}
{"conformer": "2", "shape": "C1-C2-O4-C5 180°; C2-O4-C5-C6 178°; O4-C5-C6-C7 59°; C5-C6-C7-Br8 66°; C6-C7-S9-C10 167°", "relative_energy_kcal_per_mol": 0.84}
{"conformer": "3", "shape": "C1-C2-O4-C5 -180°; C2-O4-C5-C6 -81°; O4-C5-C6-C7 -62°; C5-C6-C7-Br8 158°; C6-C7-S9-C10 166°", "relative_energy_kcal_per_mol": 1.68}
{"conformer": "4", "shape": "C1-C2-O4-C5 -179°; C2-O4-C5-C6 82°; O4-C5-C6-C7 174°; C5-C6-C7-Br8 68°; C6-C7-S9-C10 168°", "relative_energy_kcal_per_mol": 2.03}
{"conformer": "5", "shape": "C1-C2-O4-C5 179°; C2-O4-C5-C6 80°; O4-C5-C6-C7 -163°; C5-C6-C7-Br8 170°; C6-C7-S9-C10 169°", "relative_energy_kcal_per_mol": 2.31}

## CC(C)c1nc2ccc(Br)cc2[nH]1

{"conformer": "1", "shape": "C1-C2-C4-N5 61°", "relative_energy_kcal_per_mol": 0.00}
{"conformer": "2", "shape": "C1-C2-C4-N5 117°", "relative_energy_kcal_per_mol": 0.18}

## C=C[C@@H](N/C=C/Oc1ccccc1)[C@@H]1CO1

{"conformer": "1", "shape": "C1-C2-C3-N4 -9°; C2-C3-N4-C5 -79°; C3-N4-C5-C6 15°; C5-C6-O7-C8 -132°; C6-O7-C8-C9 14°; hydrogen bond N4-H···O16 2.17 Å", "relative_energy_kcal_per_mol": 0.00}
{"conformer": "2", "shape": "C1-C2-C3-N4 -3°; C2-C3-N4-C5 -70°; C3-N4-C5-C6 -10°; C5-C6-O7-C8 -132°; C6-O7-C8-C9 -167°", "relative_energy_kcal_per_mol": 2.03}
{"conformer": "3", "shape": "C1-C2-C3-N4 128°; C2-C3-N4-C5 -67°; C3-N4-C5-C6 -128°; C5-C6-O7-C8 -3°; C6-O7-C8-C9 91°", "relative_energy_kcal_per_mol": 2.59}
{"conformer": "4", "shape": "C1-C2-C3-N4 142°; C2-C3-N4-C5 -77°; C3-N4-C5-C6 15°; C5-C6-O7-C8 0°; C6-O7-C8-C9 101°; hydrogen bond N4-H···O16 2.19 Å", "relative_energy_kcal_per_mol": 2.66}
{"conformer": "5", "shape": "C1-C2-C3-N4 124°; C2-C3-N4-C5 63°; C3-N4-C5-C6 8°; C5-C6-O7-C8 -139°; C6-O7-C8-C9 -170°", "relative_energy_kcal_per_mol": 2.98}

## C=C[C@@H](N/C=C/Oc1ccccc1)[C@H]1CO1

{"conformer": "1", "shape": "C1-C2-C3-N4 121°; C2-C3-N4-C5 -162°; C3-N4-C5-C6 -8°; C5-C6-O7-C8 139°; C6-O7-C8-C9 168°", "relative_energy_kcal_per_mol": 0.00}
{"conformer": "2", "shape": "C1-C2-C3-N4 118°; C2-C3-N4-C5 -62°; C3-N4-C5-C6 139°; C5-C6-O7-C8 -130°; C6-O7-C8-C9 17°", "relative_energy_kcal_per_mol": 0.41}
{"conformer": "3", "shape": "C1-C2-C3-N4 -133°; C2-C3-N4-C5 64°; C3-N4-C5-C6 129°; C5-C6-O7-C8 132°; C6-O7-C8-C9 -17°", "relative_energy_kcal_per_mol": 0.69}
{"conformer": "4", "shape": "C1-C2-C3-N4 -145°; C2-C3-N4-C5 66°; C3-N4-C5-C6 -15°; C5-C6-O7-C8 128°; C6-O7-C8-C9 167°", "relative_energy_kcal_per_mol": 1.74}
{"conformer": "5", "shape": "C1-C2-C3-N4 123°; C2-C3-N4-C5 -65°; C3-N4-C5-C6 -124°; C5-C6-O7-C8 -11°; C6-O7-C8-C9 -73°", "relative_energy_kcal_per_mol": 1.96}